**Computed conformers (gas phase, atoms numbered as in the SMILES, hydrogens last, machine-learned potential, ±0.1 kcal/mol)**

Cc1cccc2ccc(CC(=O)[C@H]3Cc4ccnnc4C3)cc12:

conformer	shape	ΔE (kcal/mol)
1	C8-C9-C10-C11 -131°; C9-C10-C11-O12 -101°; C10-C11-C13-C14 -93°	0.00
2	C8-C9-C10-C11 -103°; C9-C10-C11-O12 -123°; C10-C11-C13-C14 147°	0.62
3	C8-C9-C10-C11 112°; C9-C10-C11-O12 118°; C10-C11-C13-C14 179°	0.86
4	C8-C9-C10-C11 -67°; C9-C10-C11-O12 136°; C10-C11-C13-C14 -180°	0.91
5	C8-C9-C10-C11 59°; C9-C10-C11-O12 -89°; C10-C11-C13-C14 176°	0.99

Cc1cccc2ccc(OC(=O)C3(F)CCCC3)cc12:

conformer	shape	ΔE (kcal/mol)
1	C8-C9-O10-C11 68°; C9-O10-C11-O12 1°; O10-C11-C13-F14 -11°	0.00
2	C8-C9-O10-C11 -65°; C9-O10-C11-O12 -2°; O10-C11-C13-F14 1°	0.02
3	C8-C9-O10-C11 -123°; C9-O10-C11-O12 0°; O10-C11-C13-F14 -4°	0.22
4	C8-C9-O10-C11 -125°; C9-O10-C11-O12 -1°; O10-C11-C13-F14 -1°	0.28
5	C8-C9-O10-C11 -61°; C9-O10-C11-O12 -4°; O10-C11-C13-F14 179°	0.30

Cc1cccc2ccc(OC(F)(F)F)cc12:

conformer	shape	ΔE (kcal/mol)
1	C8-C9-O10-C11 -91°; C9-O10-C11-F12 179°	0.00
2	C8-C9-O10-C11 179°; C9-O10-C11-F12 -60°	0.09
3	C8-C9-O10-C11 1°; C9-O10-C11-F12 180°	0.81